**Bond strengths (calculated, gas phase, 298.15 K, from a machine-learned potential, ±0.5 kcal/mol)**

**O=P(O)(O)OC[SiH3]**

| bond | radicals formed | bond dissociation enthalpy (kcal/mol) |
| --- | --- | --- |
| O-P | O=[P](O)OC[SiH3] + hydroxyl radical, [OH] | 123.4 |
| O-P | O=[P](O)O + [O]C[SiH3] | 105.2 |
| C-O | [O]P(=O)(O)O + [CH2][SiH3] | 85.9 |
| C-Si | [CH2]OP(=O)(O)O + [SiH3] | 82.2 |
| O-H | [O]P(=O)(O)OC[SiH3] + hydrogen atom, [H] | 114.4 |
| C-H | O=P(O)(O)O[CH][SiH3] + hydrogen atom, [H] | 94.4 |
| Si-H | O=P(O)(O)OC[SiH2] + hydrogen atom, [H] | 92.9 |

**COC(=O)C1CC(=O)N(Cl)C1**

| bond | radicals formed | bond dissociation enthalpy (kcal/mol) |
| --- | --- | --- |
| C-O | methyl radical, [CH3] + [O]C(=O)C1CC(=O)N(Cl)C1 | 89.1 |
| C-O | methoxy radical, C[O] + O=[C]C1CC(=O)N(Cl)C1 | 101.7 |
| C-C | CO[C]=O + O=C1C[CH]CN1Cl | 91.1 |
| Cl-N | COC(=O)C1C[N]C(=O)C1 + chlorine atom, [Cl] | 63.3 |
| C-H | [CH2]OC(=O)C1CC(=O)N(Cl)C1 + hydrogen atom, [H] | 99.9 |
| C-H | COC(=O)[C]1CC(=O)N(Cl)C1 + hydrogen atom, [H] | 91.3 |
| C-H | COC(=O)C1[CH]C(=O)N(Cl)C1 + hydrogen atom, [H] | 96.0 |
| C-H | COC(=O)C1[CH]N(Cl)C(=O)C1 + hydrogen atom, [H] | 95.9 |

**CN(C)c1c[nH]c2cc(C(=O)O)ccc12**

| bond | radicals formed | bond dissociation enthalpy (kcal/mol) |
| --- | --- | --- |
| C-N | methyl radical, [CH3] + C[N]c1c[nH]c2cc(C(=O)O)ccc12 | 65.2 |
| C-N | C[N]C + O=C(O)c1ccc2[c]c[nH]c2c1 | 99.8 |
| C-C | CN(C)c1c[nH]c2c[c]ccc12 + O=[C]O | 108.5 |
| C-O | CN(C)c1c[nH]c2cc([C]=O)ccc12 + hydroxyl radical, [OH] | 109.0 |
| C-H | [CH2]N(C)c1c[nH]c2cc(C(=O)O)ccc12 + hydrogen atom, [H] | 92.1 |
| C-H | CN(C)c1[c][nH]c2cc(C(=O)O)ccc12 + hydrogen atom, [H] | 110.1 |
| N-H | CN(C)C1=C[N]c2cc(C(=O)O)ccc21 + hydrogen atom, [H] | 81.0 |
| C-H | CN(C)c1c[nH]c2[c]c(C(=O)O)ccc12 + hydrogen atom, [H] | 114.6 |
| O-H | CN(C)c1c[nH]c2cc(C([O])=O)ccc12 + hydrogen atom, [H] | 108.8 |
| C-H | CN(C)c1c[nH]c2cc(C(=O)O)[c]cc12 + hydrogen atom, [H] | 114.1 |
| C-H | CN(C)c1c[nH]c2cc(C(=O)O)c[c]c12 + hydrogen atom, [H] | 112.7 |

**OCC=CCc1ccccc1**

| bond | radicals formed | bond dissociation enthalpy (kcal/mol) |
| --- | --- | --- |
| C-O | hydroxyl radical, [OH] + [CH2]C=CCc1ccccc1 | 79.5 |
| C-C | [CH2]O + [CH]=CCc1ccccc1 | 98.2 |
| C-C | [CH]=CCO + benzyl radical, [CH2]c1ccccc1 | 89.1 |
| C-C | [CH2]C=CCO + phenyl radical, [c]1ccccc1 | 88.2 |
| O-H | [O]CC=CCc1ccccc1 + hydrogen atom, [H] | 105.1 |
| C-H | O[CH]C=CCc1ccccc1 + hydrogen atom, [H] | 81.1 |
| C-H | OC[C]=CCc1ccccc1 + hydrogen atom, [H] | 110.1 |
| C-H | OCC=[C]Cc1ccccc1 + hydrogen atom, [H] | 108.2 |
| C-H | OCC=C[CH]c1ccccc1 + hydrogen atom, [H] | 81.6 |
| C-H | OCC=CCc1[c]cccc1 + hydrogen atom, [H] | 112.6 |
| C-H | OCC=CCc1c[c]ccc1 + hydrogen atom, [H] | 112.5 |
| C-H | OCC=CCc1cc[c]cc1 + hydrogen atom, [H] | 112.9 |